# Calculated isomers (isolated molecules, 298.15 K, ±0.4 kcal/mol)

## C6H14FN

{"isomer": "CN(C)C(C)(C)CF", "enthalpy_above_the_lowest_of_these_kcal_per_mol": 23.9}
{"isomer": "C[C@@H](CF)CN(C)C", "enthalpy_above_the_lowest_of_these_kcal_per_mol": 22.9}
{"isomer": "C[C@@H](F)CCN(C)C", "enthalpy_above_the_lowest_of_these_kcal_per_mol": 19.6}
{"isomer": "CC(C)[C@@H](N)CCF", "enthalpy_above_the_lowest_of_these_kcal_per_mol": 10.9}
{"isomer": "CC(C)C[C@@H](N)CF", "enthalpy_above_the_lowest_of_these_kcal_per_mol": 9.6}
{"isomer": "CC(C)[C@@H](F)CCN", "enthalpy_above_the_lowest_of_these_kcal_per_mol": 8.7}
{"isomer": "CC(C)C[C@@H](F)CN", "enthalpy_above_the_lowest_of_these_kcal_per_mol": 8.1}
{"isomer": "CC(C)(C)C[C@@H](N)F", "enthalpy_above_the_lowest_of_these_kcal_per_mol": 0.0}

## C7H7NO4

{"isomer": "O=[N+]([O-])/C=C(\\O)Cc1ccco1", "enthalpy_above_the_lowest_of_these_kcal_per_mol": 65.0}
{"isomer": "CC(=O)OC(=O)/C=C/[C@@H](O)C#N", "enthalpy_above_the_lowest_of_these_kcal_per_mol": 1.7}
{"isomer": "N#CC[C@@H](O)/C=C\\C(=O)C(=O)O", "enthalpy_above_the_lowest_of_these_kcal_per_mol": 0.0}

## C13H25N2O3P

{"isomer": "CC(C)[C@@H]1CN[C@@](CO)(P(C)C)[C@@H]2CC[C@]21[N+](=O)[O-]", "enthalpy_above_the_lowest_of_these_kcal_per_mol": 14.6}
{"isomer": "CC(C)[C@@H]1CN[C@@](CO)(P(C)C)[C@H]2CC[C@]12[N+](=O)[O-]", "enthalpy_above_the_lowest_of_these_kcal_per_mol": 14.5}
{"isomer": "CC(C)[C@@H]1CN[C@@](CO)(P(C)C)[C@@H]2CC[C@@]21[N+](=O)[O-]", "enthalpy_above_the_lowest_of_these_kcal_per_mol": 2.5}
{"isomer": "CC(C)[C@@H]1CN[C@@](CO)(P(C)C)[C@H]2CC[C@@]12[N+](=O)[O-]", "enthalpy_above_the_lowest_of_these_kcal_per_mol": 0.0}